# Electron affinities of radicals (calculated, gas phase, 298.15 K, machine-learned potential, ±0.02 eV)

radical: anion; electron affinity (eV)
- C=CC1CC[C](S(C)(=O)=O)C1: C=CC1CC[C-](S(C)(=O)=O)C1; 1.742
- [CH2]S(=O)(=O)C1CCC(C=C)C1: C=CC1CCC(S([CH2-])(=O)=O)C1; 2.304